Reaction energies (computed, isolated molecules, 298.15 K, from a machine-learned potential, ±0.9 kcal/mol):

reaction: type | ΔH (kcal/mol) | ΔG (kcal/mol)
- NN(Cc1ccncc1)C(F)(F)F + nitric acid (O[N+](=O)[O-]) ⇌ NN(Cc1ccncc1[N+](=O)[O-])C(F)(F)F + water (O): nitration of the aromatic ring with nitric acid | -26.8 | -24.8
- NN(Cc1ccncc1)C(F)(F)F + chlorine (ClCl) ⇌ NN(Cc1ccncc1Cl)C(F)(F)F + hydrogen chloride (Cl): chlorination of the aromatic ring | -28.9 | -28.1
- c1ccc(SC2CCCCC2)cc1 + chlorine (ClCl) ⇌ ClC1CCCCC1Sc1ccccc1 + hydrogen chloride (Cl): chlorination of a saturated carbon | -31.3 | -30.3
- c1ccc(SC2CCCCC2)cc1 + nitric acid (O[N+](=O)[O-]) ⇌ O=[N+]([O-])c1cccc(SC2CCCCC2)c1 + water (O): nitration of the aromatic ring with nitric acid | -30.4 | -28.7
- Cc1ccc(C(CO)Cc2cccs2)cc1 + nitric acid (O[N+](=O)[O-]) ⇌ Cc1ccc(C(CO)Cc2cccs2)c([N+](=O)[O-])c1 + water (O): nitration of the aromatic ring with nitric acid | -28.0 | -25.7
- Cc1ccc(C(CO)Cc2cccs2)cc1 + nitric acid (O[N+](=O)[O-]) ⇌ Cc1ccc(C(CO)Cc2cccs2)cc1[N+](=O)[O-] + water (O): nitration of the aromatic ring with nitric acid | -28.7 | -26.3